Reaction enthalpies from bond strengths (calculated, gas phase, 298.15 K, bond dissociation enthalpies in kcal/mol, ±0.5 kcal/mol):

NCCNS(=O)(=O)CBr + hydrogen chloride (Cl) -> O=S(=O)(CBr)NCCl + methylamine (CN)
Broken: C-C in NCCNS(=O)(=O)CBr 80.6, Cl-H in hydrogen chloride (Cl) 103.0
Formed: C-Cl in O=S(=O)(CBr)NCCl 80.8, C-H in methylamine (CN) 92.7
ΔH = 183.6 - 173.5 = 10.1 kcal/mol

CN(CC(C)(C)C)N=O + chloromethane (CCl) -> methane (C) + CC(C)(C)CN(CCl)N=O
Broken: H-C in CN(CC(C)(C)C)N=O 89.5, C-Cl in chloromethane (CCl) 83.6
Formed: H-C in methane (C) 104.7, C-Cl in CC(C)(C)CN(CCl)N=O 73.1
ΔH = 173.1 - 177.8 = -4.7 kcal/mol